Electron affinities of radicals (computed, isolated molecules, 298.15 K, machine-learned potential, ±0.03 eV)

radical	anion	electron affinity (eV)
Brc1cccc2c1[N]C(C1CC1)=C2	Brc1cccc2cc(C3CC3)[n-]c12	2.725
Brc1cccc2c1[N]C(Cc1ccccc1)=C2	Brc1cccc2cc(Cc3ccccc3)[n-]c12	2.835